**Deprotonation enthalpies (computed, isolated molecules, 298.15 K, ±0.02 eV)**

CS(=O)(=O)C(O)S:

ion formed: atom | deprotonation enthalpy (eV)
CS(=O)(=O)C(O)[S-]: S | 14.217
CS(=O)(=O)C([O-])S: O | 14.540
[CH2-]S(=O)(=O)C(O)S: C | 15.318
CS(=O)(=O)[C-](O)S: C | 15.577

NCC1CCN(N)C1:

[NH-]N1CCC(CN)C1: N | 16.874
[NH-]CC1CCN(N)C1: N | 16.980

COCC(=O)C1CC1:

CO[CH-]C(=O)C1CC1: C | 15.791
COCC(=O)[C-]1CC1: C | 16.350

COCCC(=N)O:

COCCC(=N)[O-]: O | 15.101

C=CCC(=O)N(C)CN:

C=C[CH-]C(=O)N(C)CN: C | 15.537
C=CCC(=O)N(C)C[NH-]: N | 16.400